# Acidities of C=C(C)CC(=O)N(C)C (calculated, gas phase, 298.15 K, from a machine-learned potential, ±0.5 kcal/mol)

ion formed,atom,deprotonation enthalpy (kcal/mol)
C=C(C)[CH-]C(=O)N(C)C,C,362.7